Isomers, calculated (isolated molecules, 298.15 K, machine-learned potential, ±0.3 kcal/mol)

**C11H18O2**

isomer,ΔH relative to the lowest isomer listed (kcal/mol)
CC(C)(C)[C@@H]1C[C@H]1/C=C/CC(=O)O,0.9
CC(C)(C)[C@@H]1C[C@@H]1/C=C\CC(=O)O,3.3
CC(C)(C)[C@@H]1C[C@H]1/C=C\CC(=O)O,0.0
CC(C)(C)[C@@H]1C[C@@H]1/C=C/CC(=O)O,3.3

**C12H19F3N4O2S**

isomer,ΔH relative to the lowest isomer listed (kcal/mol)
CS[C@@H](CC[C@@H](O)n1cnnn1)[C@]1(C(F)(F)F)CCCCO1,1.8
CS[C@@H](CC[C@H](O)n1cnnn1)[C@@]1(C(F)(F)F)CCCCO1,0.0
CS[C@@H](CC[C@@H](O)n1cnnn1)[C@@]1(C(F)(F)F)CCCCO1,0.6
CS[C@@H](CC[C@H](O)n1cnnn1)[C@]1(C(F)(F)F)CCCCO1,1.7